## Conformers (calculated, gas phase, atoms numbered as in the SMILES, hydrogens last, from a machine-learned potential, ±0.4 kJ/mol)

### C[C@H]1NCC[C@H]2CCO[C@@H]21

conformer,shape,relative energy (kJ/mol)
1,C1 on C2 equatorial; C7 on C6 equatorial; O9 on C10 equatorial,0.00
2,differs in other angles,26.66

### C[C@H]1NCC[C@@H]2CCO[C@H]21

conformer,shape,relative energy (kJ/mol)
1,C1 on C2 axial; C7 on C6 equatorial; O9 on C10 equatorial,0.00
2,differs in other angles,17.61

### C[C@H]1NCC[C@H]2CNCC[C@]21S(C)(=O)=O

conformer,shape,relative energy (kJ/mol)
1,C10-C11-S12-C13 162°; C1 on C2 equatorial; C7 on C6 equatorial; C10 on C11 axial; S12 on C11 equatorial; C5 on C6 axial; S12 on C11 axial; C2 on C11 equatorial,0.00
2,C10-C11-S12-C13 32°; C1 on C2 equatorial; C7 on C6 equatorial; C10 on C11 axial; S12 on C11 equatorial; C5 on C6 axial; S12 on C11 axial; C2 on C11 equatorial,3.56
3,C10-C11-S12-C13 -88°; C1 on C2 equatorial; C7 on C6 equatorial; C10 on C11 axial; S12 on C11 equatorial; C5 on C6 axial; S12 on C11 axial; C2 on C11 equatorial,9.31
4,C10-C11-S12-C13 174°,15.59

### C[C@H]1NCC[C@H]2CNCC[C@@]21S(C)(=O)=O

conformer,shape,relative energy (kJ/mol)
1,C10-C11-S12-C13 -36°; C1 on C2 equatorial; C7 on C6 equatorial; C10 on C11 equatorial; S12 on C11 axial; C5 on C6 equatorial; S12 on C11 axial; C2 on C11 equatorial; hydrogen bond N3-H···O15 2.11 Å,0.00
2,C10-C11-S12-C13 -36°; C1 on C2 equatorial; C7 on C6 equatorial; C10 on C11 equatorial; S12 on C11 axial; C5 on C6 equatorial; S12 on C11 axial; C2 on C11 equatorial; hydrogen bond N3-H···O15 2.11 Å,2.95
3,C10-C11-S12-C13 -159°; C1 on C2 equatorial; C7 on C6 equatorial; C10 on C11 equatorial; S12 on C11 axial; C5 on C6 equatorial; S12 on C11 axial; C2 on C11 equatorial,4.12
4,C10-C11-S12-C13 -159°; C1 on C2 equatorial; C7 on C6 equatorial; C10 on C11 equatorial; S12 on C11 axial; C5 on C6 equatorial; S12 on C11 axial; C2 on C11 equatorial,7.69
5,C10-C11-S12-C13 87°; C1 on C2 equatorial; C7 on C6 equatorial; C10 on C11 equatorial; S12 on C11 axial; C5 on C6 equatorial; S12 on C11 axial; C2 on C11 equatorial; hydrogen bond N3-H···O15 2.11 Å,10.65

### C[C@H]1NCCC[C@H](F)[C@H]1B(O)O

conformer,shape,relative energy (kJ/mol)
1,C7-C9-B10-O11 93°; C9-B10-O11-H26 3°; C9-B10-O12-H27 -4°; hydrogen bond O11-H···N3 1.84 Å,0.00
2,C7-C9-B10-O11 -179°; C9-B10-O11-H26 179°; C9-B10-O12-H27 -6°,5.69
3,C7-C9-B10-O11 5°; C9-B10-O11-H26 -9°; C9-B10-O12-H27 0°,19.15
4,C7-C9-B10-O11 159°; C9-B10-O11-H26 177°; C9-B10-O12-H27 -177°,27.16
5,C7-C9-B10-O11 -78°; C9-B10-O11-H26 178°; C9-B10-O12-H27 -180°,36.29

### C[C@H]1NCCC[C@@H](F)[C@H]1B(O)O

conformer,shape,relative energy (kJ/mol)
1,C7-C9-B10-O11 -83°; C9-B10-O11-H26 8°; C9-B10-O12-H27 -1°; hydrogen bond O12-H···N3 1.85 Å,0.00
2,C7-C9-B10-O11 165°; C9-B10-O11-H26 177°; C9-B10-O12-H27 -5°,5.89
3,C7-C9-B10-O11 23°; C9-B10-O11-H26 -178°; C9-B10-O12-H27 2°,22.13
4,C7-C9-B10-O11 -159°; C9-B10-O11-H26 2°; C9-B10-O12-H27 4°,28.63
5,C7-C9-B10-O11 -136°; C9-B10-O11-H26 -179°; C9-B10-O12-H27 -178°,42.17